Conformers of CP(C)/C=C\N (calculated, isolated molecules, atoms numbered as in the SMILES, hydrogens last, ±0.4 kJ/mol)

conformer: shape | ΔE (kJ/mol)
1: C1-P2-C4-C5 -138°; C4-C5-N6-H15 153° | 0.0
2: C1-P2-C4-C5 55°; C4-C5-N6-H15 -158° | 19.2